Computed heats of reaction (isolated molecules, 298.15 K, ±0.5 to 1.3 kcal/mol)

reaction	reaction enthalpy (kcal/mol)	Gibbs energy of reaction (kcal/mol)	log10 K
CCCNC(=O)C(CCC)C(=O)O + CN (methylamine) -> CCCNC(=O)C(CCC)C(=O)NC + O (water)	-7.9	-8.4	6.2
CCCNC(=O)C(CCC)C(=O)O + C (methane) -> CCCCC(=O)O + CCCNC(C)=O	4.0	-0.6	0.4
CCCNC(=O)C(CCC)C(=O)O + ClCl (chlorine) -> CCCC(C(=O)O)C(=O)NCC(C)Cl + Cl (hydrogen chloride)	-31.7	-31.0	22.7
CCCNC(=O)C(CCC)C(=O)O + CO (methanol) -> CCCNC(=O)C(CCC)C(=O)OC + O (water)	-4.9	-3.7	2.7
CCC(O)C(=O)OCCl + O (water) -> CCC(O)C(=O)O + OCCl	0.8	-0.7	0.5
CCC(O)C(=O)OCCl + O (water) -> CCC(O)C(=O)OCO + Cl (hydrogen chloride)	-2.7	-1.8	1.3
CCC(O)C(=O)OCCl + C (methane) -> CCC(C)O + O=COCCl	11.2	8.6	-6.3
CCC(O)C(=O)OCCl -> CC=CC(=O)OCCl + O (water)	9.6	-2.2	1.6
OCc1ncn[nH]1 + ClCl (chlorine) -> OCc1nc(Cl)n[nH]1 + Cl (hydrogen chloride)	-26.9	-26.4	19.3
OCc1ncn[nH]1 + O[N+](=O)[O-] (nitric acid) -> O=[N+]([O-])c1n[nH]c(CO)n1 + O (water)	-22.4	-21.1	15.5
OCc1ncn[nH]1 -> O=Cc1ncn[nH]1 + [H][H] (hydrogen)	17.6	9.6	-7.0
OCc1ncn[nH]1 + ClCl (chlorine) -> OC(Cl)c1ncn[nH]1 + Cl (hydrogen chloride)	-31.2	-30.1	22.1
CC(=O)Nc1cccc(OCCCC(=O)n2ccnc2[N+](=O)[O-])c1 + C#N (hydrogen cyanide) -> CC(=O)Nc1cccc(OCCCC(O)(C#N)n2ccnc2[N+](=O)[O-])c1	-2.2	7.9	-5.8
CC(=O)Nc1cccc(OCCCC(=O)n2ccnc2[N+](=O)[O-])c1 + O[N+](=O)[O-] (nitric acid) -> CC(=O)Nc1cc(OCCCC(=O)n2ccnc2[N+](=O)[O-])ccc1[N+](=O)[O-] + O (water)	-30.9	-29.4	21.5
CC(=O)Nc1cccc(OCCCC(=O)n2ccnc2[N+](=O)[O-])c1 + O[N+](=O)[O-] (nitric acid) -> CC(=O)Nc1ccc([N+](=O)[O-])c(OCCCC(=O)n2ccnc2[N+](=O)[O-])c1 + O (water)	-24.9	-24.8	18.2
CC(=O)Nc1cccc(OCCCC(=O)n2ccnc2[N+](=O)[O-])c1 + CN (methylamine) -> CN=C(CCCOc1cccc(NC(C)=O)c1)n1ccnc1[N+](=O)[O-] + O (water)	-0.6	0.1	-0.1
COc1ccc(-c2cccc(CCl)c2)cc1 + O (water) -> COc1ccc(-c2cccc(CO)c2)cc1 + Cl (hydrogen chloride)	6.0	6.3	-4.6
COc1ccc(-c2cccc(CCl)c2)cc1 + ClCl (chlorine) -> COc1ccc(-c2cccc(C(Cl)Cl)c2)cc1 + Cl (hydrogen chloride)	-26.2	-25.3	18.5
COc1ccc(-c2cccc(CCl)c2)cc1 + ClCl (chlorine) -> COc1ccc(-c2cc(CCl)ccc2Cl)cc1 + Cl (hydrogen chloride)	-27.6	-27.0	19.8
COc1ccc(-c2cccc(CCl)c2)cc1 + O[N+](=O)[O-] (nitric acid) -> COc1ccc(-c2ccc([N+](=O)[O-])c(CCl)c2)cc1 + O (water)	-27.3	-25.4	18.6
O=P(O)(O)OC(CO)Cc1ccccc1 + ClCl (chlorine) -> O=P(O)(O)OC(CO)Cc1ccccc1Cl + Cl (hydrogen chloride)	-29.5	-28.7	21.0
O=P(O)(O)OC(CO)Cc1ccccc1 + C (methane) -> CCc1ccccc1 (ethylbenzene) + O=P(O)(O)OCCO	6.6	3.7	-2.7
O=P(O)(O)OC(CO)Cc1ccccc1 + C (methane) -> CC(Cc1ccccc1)OP(=O)(O)O + CO (methanol)	7.3	4.0	-2.9
O=P(O)(O)OC(CO)Cc1ccccc1 + O[N+](=O)[O-] (nitric acid) -> O=[N+]([O-])c1ccc(CC(CO)OP(=O)(O)O)cc1 + O (water)	-30.0	-28.9	21.2
O=CCC(CCO)OC(F)(F)F + C (methane) -> C=O (formaldehyde) + CCC(CCO)OC(F)(F)F	10.0	8.0	-5.8
O=CCC(CCO)OC(F)(F)F + C (methane) -> CC(CC=O)OC(F)(F)F + CCO (ethanol)	3.3	0.0	-0.0
O=CCC(CCO)OC(F)(F)F + ClCl (chlorine) -> O=CC(Cl)C(CCO)OC(F)(F)F + Cl (hydrogen chloride)	-24.6	-24.7	18.1
O=CCC(CCO)OC(F)(F)F + [H][H] (hydrogen) -> OCCC(CCO)OC(F)(F)F	-16.2	-7.2	5.3